Acidities, calculated (gas phase, 298.15 K, ±0.5 kcal/mol)

NNc1cccnc1

{"ion_formed": "N[N-]c1cccnc1", "atom": "N", "deprotonation_enthalpy_kcal_per_mol": 357.1}
{"ion_formed": "[NH-]Nc1cccnc1", "atom": "N", "deprotonation_enthalpy_kcal_per_mol": 375.5}

COP(=O)(OC)OCCCC(C)=O

{"ion_formed": "COP(=O)(OC)OCC[CH-]C(C)=O", "atom": "C", "deprotonation_enthalpy_kcal_per_mol": 358.5}
{"ion_formed": "[CH2-]C(=O)CCCOP(=O)(OC)OC", "atom": "C", "deprotonation_enthalpy_kcal_per_mol": 361.0}

C=CC1CC(C(N)=O)CCC1CN

{"ion_formed": "C=CC1CC(C([NH-])=O)CCC1CN", "atom": "N", "deprotonation_enthalpy_kcal_per_mol": 358.3}
{"ion_formed": "C=CC1C[C-](C(N)=O)CCC1CN", "atom": "C", "deprotonation_enthalpy_kcal_per_mol": 371.6}
{"ion_formed": "C=CC1CC(C(N)=O)CCC1C[NH-]", "atom": "N", "deprotonation_enthalpy_kcal_per_mol": 389.9}

CC(=O)Oc1cocc1S

{"ion_formed": "CC(=O)Oc1cocc1[S-]", "atom": "S", "deprotonation_enthalpy_kcal_per_mol": 334.9}
{"ion_formed": "[CH2-]C(=O)Oc1cocc1S", "atom": "C", "deprotonation_enthalpy_kcal_per_mol": 358.4}

O=CC1CO1 (formyloxirane)

{"ion_formed": "O=C[C-]1CO1", "atom": "C", "deprotonation_enthalpy_kcal_per_mol": 376.3}

CC(=O)Nc1c(COc2cnc3ccnnc3c2)ccnc1O

{"ion_formed": "CC(=O)Nc1c(COc2cnc3ccnnc3c2)ccnc1[O-]", "atom": "O", "deprotonation_enthalpy_kcal_per_mol": 330.0}
{"ion_formed": "CC(=O)[N-]c1c(COc2cnc3ccnnc3c2)ccnc1O", "atom": "N", "deprotonation_enthalpy_kcal_per_mol": 330.9}
{"ion_formed": "[CH2-]C(=O)Nc1c(COc2cnc3ccnnc3c2)ccnc1O", "atom": "C", "deprotonation_enthalpy_kcal_per_mol": 348.9}

CSC1COC([N+](=O)[O-])C1

{"ion_formed": "CSC1CO[C-]([N+](=O)[O-])C1", "atom": "C", "deprotonation_enthalpy_kcal_per_mol": 358.9}

NCCc1nnsn1

{"ion_formed": "[NH-]CCc1nnsn1", "atom": "N", "deprotonation_enthalpy_kcal_per_mol": 385.7}

C=Cc1nc2ccc(C(N)=O)cc2[nH]1

{"ion_formed": "C=Cc1nc2ccc(C(N)=O)cc2[n-]1", "atom": "N", "deprotonation_enthalpy_kcal_per_mol": 331.7}
{"ion_formed": "C=Cc1nc2ccc(C([NH-])=O)cc2[nH]1", "atom": "N", "deprotonation_enthalpy_kcal_per_mol": 352.6}

C=CCC(F)Cc1ccc(N)cc1

{"ion_formed": "C=CCC(F)Cc1ccc([NH-])cc1", "atom": "N", "deprotonation_enthalpy_kcal_per_mol": 362.4}